Enthalpies of isomers, computed (isolated molecules, 298.15 K)

**C9H20N2 (±0.02 eV)**

isomer: ΔH relative to the lowest isomer listed (eV)
CC(C)C1CCN(CN)CC1: 0.393
CC(C)[C@@H]1CCC[C@H](CN)N1: 0.152
C/N=C(\CN(C)C)C(C)(C)C: 1.301
CC(C)(C)[C@@H]1CCC[C@H](N)N1: 0.000
CC[C@@H]1CCC[C@H](N(C)C)N1: 0.637
C/N=C(\CC(C)(C)C)N(C)C: 0.888
CN(C)[C@@H](CN)CC1CCC1: 1.719
CC(C)N1CCC(CN)CC1: 0.511

**C16H18F3N3O2 (±0.04 eV)**

FC(F)(F)O[C@@H]1OCNC[C@H]1CCCc1cccc2cncnc12: 0.000
COC(F)(F)c1ccc(C#N)c(/N=C/[C@@]2(N(C)C)CC[C@H](F)O2)c1: 1.348
C#C[C@@H]1C[C@@H](CC(=O)c2ccncn2)[C@@H](N)CC[C@H]1OC(F)(F)F: 1.897

**C11H22N2O2S (±0.011 eV)**

C=C(NN)[C@@H]1CCC[C@H](OCCCCO)S1: 0.032
C=C(NN)[C@@H]1CCC[C@@H](OCCCCO)S1: 0.000

**C8H18OS2 (±0.02 eV)**

COCCSSCC(C)(C)C: 0.457
CC(C)(C)CSSCCCO: 0.000

**C7H15NO (±0.008 eV)**

COC/N=C\CC(C)C: 0.130
COC/N=C/CC(C)C: 0.000

**C5H10S (±0.007 eV)**

CC(C)/C=C/S: 0.011
CC(C)/C=C\S: 0.000

**C9H14O (±0.009 eV)**

CC(=O)/C=C/CC1CCC1: 0.000
CC(=O)/C=C\CC1CCC1: 0.094

**C16H28N4O4 (±0.015 eV)**

CN(COc1nnno1)[C@@H]1CCC[C@@H]2OC[C@H](CCO)CC[C@@H]2C1: 0.135
CN(COc1nnno1)[C@@H]1CCC[C@H]2OC[C@@H](CCO)CC[C@@H]2C1: 0.086
CN(COc1nnno1)[C@@H]1CCC[C@@H]2OC[C@@H](CCO)CC[C@@H]2C1: 0.000
CN(COc1nnno1)[C@@H]1CCC[C@@H]2OC[C@@H](CCO)CC[C@H]2C1: 0.071